## Calculated bond lengths and angles (isolated molecules, atoms numbered as in the SMILES, hydrogens last)

### CO[C@]12NCCCN[C@H]1CNC[C@@H]2S(N)(=O)=O

bond: length (Å)
C1-O2: 1.416
O2-C3: 1.455
C3-N4: 1.417
N4-C5: 1.450
C5-C6: 1.528
C6-C7: 1.519
C7-N8: 1.452
N8-C9: 1.454
C9-C10: 1.522
C10-N11: 1.455
N11-C12: 1.458
C12-C13: 1.530
C13-S14: 1.793
S14-N15: 1.635
S14=O16: 1.428
S14=O17: 1.430
C9-C3: 1.549
C13-C3: 1.546

angle: value (degrees)
C1-O2-C3: 114.8
O2-C3-N4: 111.5
O2-C3-C9: 108.8
O2-C3-C13: 104.4
N4-C3-C9: 112.3
N4-C3-C13: 113.2
C9-C3-C13: 106.1
C3-N4-C5: 124.4
N4-C5-C6: 116.4
C5-C6-C7: 113.3
C6-C7-N8: 111.0
C7-N8-C9: 114.7
N8-C9-C10: 110.9
N8-C9-C3: 109.4

### N[C@H](O)C(=O)Cc1ccncc1

bond: length (Å)
N1-C2: 1.443
C2-O3: 1.401
C2-C4: 1.532
C4=O5: 1.211
C4-C6: 1.512
C6-C7: 1.507
C7:C8: 1.392
C8:C9: 1.389
C9:N10: 1.335
N10:C11: 1.335
C11:C12: 1.390
C12:C7: 1.391

angle: value (degrees)
N1-C2-O3: 114.3
N1-C2-C4: 108.8
O3-C2-C4: 109.5
C2-C4-O5: 119.4
C2-C4-C6: 118.1
O5-C4-C6: 122.5
C4-C6-C7: 111.5
C6-C7-C8: 120.6
C6-C7-C12: 121.9
C8-C7-C12: 117.5
C7-C8-C9: 119.1
C8-C9-N10: 123.8
C9-N10-C11: 116.7
N10-C11-C12: 123.9

### NC(=O)[C@H](O)/C=C/C(F)(F)F

bond: length (Å)
N1-C2: 1.348
C2=O3: 1.216
C2-C4: 1.535
C4-O5: 1.393
C4-C6: 1.504
C6=C7: 1.327
C7-C8: 1.489
C8-F9: 1.339
C8-F10: 1.340
C8-F11: 1.338

angle: value (degrees)
N1-C2-O3: 123.7
N1-C2-C4: 116.7
O3-C2-C4: 119.6
C2-C4-O5: 108.6
C2-C4-C6: 110.4
O5-C4-C6: 112.3
C4-C6-C7: 122.6
C6-C7-C8: 122.4
C7-C8-F9: 111.2
C7-C8-F10: 111.2
C7-C8-F11: 113.0
F9-C8-F10: 106.8
F9-C8-F11: 107.2
F10-C8-F11: 107.2

### O=[N+]([O-])c1nc(F)cs1

bond: length (Å)
O1=N2: 1.226
N2-O3: 1.212
N2-C4: 1.457
C4:N5: 1.295
N5:C6: 1.349
C6-F7: 1.318
C6:C8: 1.365
C8:S9: 1.709
S9:C4: 1.705

angle: value (degrees)
O1-N2-O3: 126.8
O1-N2-C4: 115.0
O3-N2-C4: 118.1
N2-C4-N5: 123.1
N2-C4-S9: 119.0
N5-C4-S9: 117.9
C4-N5-C6: 107.4
N5-C6-F7: 118.2
N5-C6-C8: 117.8
F7-C6-C8: 124.0
C6-C8-S9: 108.8
C8-S9-C4: 88.1